## Computed bonds broken and formed (gas phase, 298.15 K, bond dissociation enthalpies in kcal/mol, from a machine-learned potential, ±0.5 kcal/mol)

COC(C)C=O + ammonia (N) → COC(C)C(N)=O + hydrogen ([H][H])
Broken: C-H in COC(C)C=O 88.5, N-H in ammonia (N) 107.2
Formed: C-N in COC(C)C(N)=O 100.2, H-H in hydrogen ([H][H]) 104.1
ΔH = 195.7 - 204.3 = -8.6 kcal/mol

CC=CCC#N + chloromethane (CCl) → CC(C)=CCC#N + hydrogen chloride (Cl)
Broken: C-H in CC=CCC#N 109.1, C-Cl in chloromethane (CCl) 83.6
Formed: C-C in CC(C)=CCC#N 98.7, H-Cl in hydrogen chloride (Cl) 103.0
ΔH = 192.7 - 201.7 = -9.0 kcal/mol

N#Cc1cnccc1F + chloromethane (CCl) → fluoromethane (CF) + N#Cc1cnccc1Cl
Broken: F-C in N#Cc1cnccc1F 125.8, C-Cl in chloromethane (CCl) 83.6
Formed: F-C in fluoromethane (CF) 110.3, C-Cl in N#Cc1cnccc1Cl 96.0
ΔH = 209.4 - 206.3 = 3.1 kcal/mol